Calculated reaction enthalpies from bond strengths (isolated molecules, 298.15 K, bond dissociation enthalpies in kJ/mol, ±2 kJ/mol):

C=Cc1c[nH]c(C2CC2)n1 + CCl -> C + C=Cc1nc(C2CC2)[nH]c1Cl
Broken: H-C in C=Cc1c[nH]c(C2CC2)n1 503, C-Cl in CCl 350
Formed: H-C in C 438, C-Cl in C=Cc1nc(C2CC2)[nH]c1Cl 426
ΔH = 853 - 864 = -11 kJ/mol